Calculated reaction thermochemistry (isolated molecules, 298.15 K, machine-learned potential, ±0.8 kcal/mol):

reaction: type | heat of reaction (kcal/mol)
- NC(O)(Cc1ccccc1)OC(F)(F)F + C ⇌ CCc1ccccc1 + NC(O)OC(F)(F)F: exchange of groups with methane | 8.1
- NC(O)(Cc1ccco1)C1CO1 + O[N+](=O)[O-] ⇌ NC(O)(Cc1occc1[N+](=O)[O-])C1CO1 + O: nitration of the aromatic ring with nitric acid | -28.6
- NC(O)(Cl)COc1ccccc1 + C ⇌ CC(N)(O)Cl + COc1ccccc1: exchange of groups with methane | 3.9
- NC(O)(Cl)C[SiH3] ⇌ NC(Cl)=C[SiH3] + O: loss of water | 13.8